# Reaction thermochemistry, calculated (gas phase, 298.15 K, from a machine-learned potential, ±0.8 kcal/mol)

reaction: ΔH (kcal/mol), ΔG (kcal/mol)
O=C(NCCO)Nc1ccccc1 + C → CCO + CNC(=O)Nc1ccccc1: 6.8, 3.7
O=C(NCCO)Nc1ccccc1 + ClCl → O=C(NCCO)Nc1ccccc1Cl + Cl: -30.0, -29.6
O=C(NCCO)Nc1ccccc1 + O → NCCO + O=C(O)Nc1ccccc1: 3.4, 1.9
O=C(NCCO)Nc1ccccc1 + ClCl → O=C(Nc1ccccc1)NC(Cl)CO + Cl: -32.5, -31.8